Effects of one substituent (computed, gas phase)

**Length of the C-C bond**

{"substituent": "nitro", "molecule": "CC(=O)OC[N+](=O)[O-]", "length_of_the_c_c_bond_angstrom": 1.492}
{"substituent": "trifluoromethoxy", "molecule": "CC(=O)OCOC(F)(F)F", "length_of_the_c_c_bond_angstrom": 1.494}
{"substituent": "cyano", "molecule": "CC(=O)OCC#N", "length_of_the_c_c_bond_angstrom": 1.495}
{"substituent": "carboxy", "molecule": "CC(=O)OCC(=O)O", "length_of_the_c_c_bond_angstrom": 1.495}
{"substituent": "acetyl", "molecule": "CC(=O)COC(C)=O", "length_of_the_c_c_bond_angstrom": 1.496}
{"substituent": "bromo", "molecule": "CC(=O)OCBr", "length_of_the_c_c_bond_angstrom": 1.496}
{"substituent": "chloro", "molecule": "CC(=O)OCCl", "length_of_the_c_c_bond_angstrom": 1.496}
{"substituent": "difluoromethyl", "molecule": "CC(=O)OCC(F)F", "length_of_the_c_c_bond_angstrom": 1.497}
{"substituent": "cyanomethyl", "molecule": "CC(=O)OCCC#N", "length_of_the_c_c_bond_angstrom": 1.497}
{"substituent": "acetoxy", "molecule": "CC(=O)OCOC(C)=O", "length_of_the_c_c_bond_angstrom": 1.497}
{"substituent": "mercapto", "molecule": "CC(=O)OCS", "length_of_the_c_c_bond_angstrom": 1.497}
{"substituent": "phenoxy", "molecule": "CC(=O)OCOc1ccccc1", "length_of_the_c_c_bond_angstrom": 1.497}
{"substituent": "acetamido", "molecule": "CC(=O)NCOC(C)=O", "length_of_the_c_c_bond_angstrom": 1.497}
{"substituent": "hydroxymethyl", "molecule": "CC(=O)OCCO", "length_of_the_c_c_bond_angstrom": 1.498}
{"substituent": "fluoromethyl", "molecule": "CC(=O)OCCF", "length_of_the_c_c_bond_angstrom": 1.498}
{"substituent": "4-(trifluoromethyl)phenyl", "molecule": "CC(=O)OCc1ccc(C(F)(F)F)cc1", "length_of_the_c_c_bond_angstrom": 1.498}
{"substituent": "methylthio", "molecule": "CSCOC(C)=O", "length_of_the_c_c_bond_angstrom": 1.498}
{"substituent": "allyl", "molecule": "C=CCCOC(C)=O", "length_of_the_c_c_bond_angstrom": 1.498}
{"substituent": "4-chlorophenyl", "molecule": "CC(=O)OCc1ccc(Cl)cc1", "length_of_the_c_c_bond_angstrom": 1.499}
{"substituent": "propynyl", "molecule": "CC#CCOC(C)=O", "length_of_the_c_c_bond_angstrom": 1.499}
{"substituent": "carboxymethyl", "molecule": "CC(=O)OCCC(=O)O", "length_of_the_c_c_bond_angstrom": 1.499}
{"substituent": "propargyl", "molecule": "C#CCCOC(C)=O", "length_of_the_c_c_bond_angstrom": 1.499}
{"substituent": "4-fluorophenyl", "molecule": "CC(=O)OCc1ccc(F)cc1", "length_of_the_c_c_bond_angstrom": 1.499}
{"substituent": "methoxymethyl", "molecule": "COCCOC(C)=O", "length_of_the_c_c_bond_angstrom": 1.499}
{"substituent": "methoxy", "molecule": "COCOC(C)=O", "length_of_the_c_c_bond_angstrom": 1.499}
{"substituent": "2-oxopropyl", "molecule": "CC(=O)CCOC(C)=O", "length_of_the_c_c_bond_angstrom": 1.499}
{"substituent": "H", "molecule": "COC(C)=O", "length_of_the_c_c_bond_angstrom": 1.499}
{"substituent": "4-methylphenyl", "molecule": "CC(=O)OCc1ccc(C)cc1", "length_of_the_c_c_bond_angstrom": 1.499}
{"substituent": "vinyl", "molecule": "C=CCOC(C)=O", "length_of_the_c_c_bond_angstrom": 1.499}
{"substituent": "benzyl", "molecule": "CC(=O)OCCc1ccccc1", "length_of_the_c_c_bond_angstrom": 1.499}
{"substituent": "dihydroxyboryl", "molecule": "CC(=O)OCB(O)O", "length_of_the_c_c_bond_angstrom": 1.500}
{"substituent": "methyl", "molecule": "CCOC(C)=O", "length_of_the_c_c_bond_angstrom": 1.500}
{"substituent": "cyclopropyl", "molecule": "CC(=O)OCC1CC1", "length_of_the_c_c_bond_angstrom": 1.500}
{"substituent": "aminomethyl", "molecule": "CC(=O)OCCN", "length_of_the_c_c_bond_angstrom": 1.500}
{"substituent": "4-aminophenyl", "molecule": "CC(=O)OCc1ccc(N)cc1", "length_of_the_c_c_bond_angstrom": 1.500}
{"substituent": "tert-butyl", "molecule": "CC(=O)OCC(C)(C)C", "length_of_the_c_c_bond_angstrom": 1.500}
{"substituent": "ethyl", "molecule": "CCCOC(C)=O", "length_of_the_c_c_bond_angstrom": 1.500}
{"substituent": "amino", "molecule": "CC(=O)OCN", "length_of_the_c_c_bond_angstrom": 1.500}
{"substituent": "trimethylsilyl", "molecule": "CC(=O)OC[Si](C)(C)C", "length_of_the_c_c_bond_angstrom": 1.500}
{"substituent": "dimethylamino", "molecule": "CC(=O)OCN(C)C", "length_of_the_c_c_bond_angstrom": 1.500}

**Length of the C=O bond**

{"substituent": "cyano", "molecule": "N#Cc1cccc(NC(=O)Cc2ccccc2)c1", "length_of_the_c_o_bond_angstrom": 1.215}
{"substituent": "fluoro", "molecule": "O=C(Cc1ccccc1)Nc1cccc(F)c1", "length_of_the_c_o_bond_angstrom": 1.215}
{"substituent": "chloro", "molecule": "O=C(Cc1ccccc1)Nc1cccc(Cl)c1", "length_of_the_c_o_bond_angstrom": 1.215}
{"substituent": "bromo", "molecule": "O=C(Cc1ccccc1)Nc1cccc(Br)c1", "length_of_the_c_o_bond_angstrom": 1.215}
{"substituent": "formyl", "molecule": "O=Cc1cccc(NC(=O)Cc2ccccc2)c1", "length_of_the_c_o_bond_angstrom": 1.216}
{"substituent": "ethynyl", "molecule": "C#Cc1cccc(NC(=O)Cc2ccccc2)c1", "length_of_the_c_o_bond_angstrom": 1.216}
{"substituent": "hydroxymethyl", "molecule": "O=C(Cc1ccccc1)Nc1cccc(CO)c1", "length_of_the_c_o_bond_angstrom": 1.216}
{"substituent": "H", "molecule": "O=C(Cc1ccccc1)Nc1ccccc1", "length_of_the_c_o_bond_angstrom": 1.216}
{"substituent": "aminomethyl", "molecule": "NCc1cccc(NC(=O)Cc2ccccc2)c1", "length_of_the_c_o_bond_angstrom": 1.216}
{"substituent": "mercapto", "molecule": "O=C(Cc1ccccc1)Nc1cccc(S)c1", "length_of_the_c_o_bond_angstrom": 1.216}
{"substituent": "ethyl", "molecule": "CCc1cccc(NC(=O)Cc2ccccc2)c1", "length_of_the_c_o_bond_angstrom": 1.216}
{"substituent": "methyl", "molecule": "Cc1cccc(NC(=O)Cc2ccccc2)c1", "length_of_the_c_o_bond_angstrom": 1.216}
{"substituent": "vinyl", "molecule": "C=Cc1cccc(NC(=O)Cc2ccccc2)c1", "length_of_the_c_o_bond_angstrom": 1.216}
{"substituent": "amino", "molecule": "Nc1cccc(NC(=O)Cc2ccccc2)c1", "length_of_the_c_o_bond_angstrom": 1.217}
{"substituent": "hydroxy", "molecule": "O=C(Cc1ccccc1)Nc1cccc(O)c1", "length_of_the_c_o_bond_angstrom": 1.217}
{"substituent": "methylthio", "molecule": "CSc1cccc(NC(=O)Cc2ccccc2)c1", "length_of_the_c_o_bond_angstrom": 1.217}
{"substituent": "methoxy", "molecule": "COc1cccc(NC(=O)Cc2ccccc2)c1", "length_of_the_c_o_bond_angstrom": 1.217}

{"substituent": "ethynyl", "molecule": "C#CCOC(=O)OC[SiH3]", "length_of_the_c_o_bond_angstrom": 1.200}
{"substituent": "propynyl", "molecule": "CC#CCOC(=O)OC[SiH3]", "length_of_the_c_o_bond_angstrom": 1.201}
{"substituent": "H", "molecule": "COC(=O)OC[SiH3]", "length_of_the_c_o_bond_angstrom": 1.202}
{"substituent": "carboxymethyl", "molecule": "O=C(O)CCOC(=O)OC[SiH3]", "length_of_the_c_o_bond_angstrom": 1.203}
{"substituent": "4-methylphenyl", "molecule": "Cc1ccc(COC(=O)OC[SiH3])cc1", "length_of_the_c_o_bond_angstrom": 1.203}
{"substituent": "2-hydroxyethyl", "molecule": "O=C(OC[SiH3])OCCCO", "length_of_the_c_o_bond_angstrom": 1.210}